## Bond dissociation enthalpy by substituent (computed, isolated molecules, 298.15 K, ±0.5 kcal/mol)

substituent	molecule	product	bond dissociation enthalpy (kcal/mol)
tert-butyl	CC(C)(C)N1CCN(O)CC1	CC(C)(C)N1[CH]CN(O)CC1 + [H]	92.0
aminomethyl	NCN1CCN(O)CC1	NCN1[CH]CN(O)CC1 + [H]	93.0
cyano	N#CN1CCN(O)CC1	N#CN1[CH]CN(O)CC1 + [H]	95.7
methoxy	CON1CCN(O)CC1	CON1[CH]CN(O)CC1 + [H]	96.1
hydroxy	ON1CCN(O)CC1	ON1[CH]CN(O)CC1 + [H]	96.2

substituent	molecule	product	bond dissociation enthalpy (kcal/mol)
bromo	CCN1CCN(Br)CC1	CCN1[CH]CN(Br)CC1 + [H]	92.9
acetamido	CCN1CCN(NC(C)=O)CC1	CCN1[CH]CN(NC(C)=O)CC1 + [H]	93.0
benzyl	CCN1CCN(Cc2ccccc2)CC1	CCN1[CH]CN(Cc2ccccc2)CC1 + [H]	93.0
cyano	CCN1CCN(C#N)CC1	CCN1[CH]CN(C#N)CC1 + [H]	93.1
dimethylamino	CCN1CCN(N(C)C)CC1	CCN1[CH]CN(N(C)C)CC1 + [H]	93.4

substituent	molecule	product	bond dissociation enthalpy (kcal/mol)
formyl	O=Cc1cccc(Cl)c1	O=Cc1cc[c]c(Cl)c1 + [H]	114.6
methylsulfonyl	CS(=O)(=O)c1cccc(Cl)c1	CS(=O)(=O)c1cc[c]c(Cl)c1 + [H]	114.8
acetoxy	CC(=O)Oc1cccc(Cl)c1	CC(=O)Oc1cc[c]c(Cl)c1 + [H]	115.1
chloro	Clc1cccc(Cl)c1	Clc1[c]ccc(Cl)c1 + [H]	115.2
methylthio	CSc1cccc(Cl)c1	CSc1cc[c]c(Cl)c1 + [H]	115.2